Conformers (computed, isolated molecules, atoms numbered as in the SMILES, hydrogens last, machine-learned potential, ±0.1 kcal/mol):

CS(=O)(=O)C(=S)CCCO

conformer,shape,energy above the lowest (kcal/mol)
1,C1-S2-C5-S6 1°; S2-C5-C7-C8 118°; C5-C7-C8-C9 -64°; C7-C8-C9-O10 -60°; C8-C9-O10-H20 90°; hydrogen bond O10-H···O3 2.02 Å,0.00
2,C1-S2-C5-S6 6°; S2-C5-C7-C8 122°; C5-C7-C8-C9 -74°; C7-C8-C9-O10 65°; C8-C9-O10-H20 -92°; hydrogen bond O10-H···O4 1.94 Å,0.47
3,C1-S2-C5-S6 -1°; S2-C5-C7-C8 91°; C5-C7-C8-C9 59°; C7-C8-C9-O10 54°; C8-C9-O10-H20 -82°,2.26
4,C1-S2-C5-S6 -21°; S2-C5-C7-C8 59°; C5-C7-C8-C9 60°; C7-C8-C9-O10 59°; C8-C9-O10-H20 -175°,2.70

C#CN1COc2ccc(N(C)c3ncccc3OC(F)(F)F)cc21

conformer,shape,energy above the lowest (kcal/mol)
1,C8-C9-N10-C11 101°; C9-N10-C12-N13 140°; C16-C17-O18-C19 85°; C17-O18-C19-F20 55°,0.00
2,C8-C9-N10-C11 -77°; C9-N10-C12-N13 142°; C16-C17-O18-C19 85°; C17-O18-C19-F20 175°,0.13
3,C8-C9-N10-C11 102°; C9-N10-C12-N13 142°; C16-C17-O18-C19 85°; C17-O18-C19-F20 55°,0.22
4,C8-C9-N10-C11 -102°; C9-N10-C12-N13 -136°; C16-C17-O18-C19 44°; C17-O18-C19-F20 163°,0.64
5,C8-C9-N10-C11 76°; C9-N10-C12-N13 -137°; C16-C17-O18-C19 43°; C17-O18-C19-F20 163°,0.66

OCC[C@@H]1C[C@@H]2C[C@@H](Br)[C@H]2N[C@H](/C=N/O)C1

conformer,shape,energy above the lowest (kcal/mol)
1,H17-O1-C2-C3 -75°; O1-C2-C3-C4 60°; C2-C3-C4-C5 -168°; N11-C12-C13-N14 122°; C13-N14-O15-H33 179°,0.00
2,H17-O1-C2-C3 -177°; O1-C2-C3-C4 -172°; C2-C3-C4-C5 -58°; N11-C12-C13-N14 118°; C13-N14-O15-H33 179°,0.11
3,H17-O1-C2-C3 -179°; O1-C2-C3-C4 -82°; C2-C3-C4-C5 -168°; N11-C12-C13-N14 115°; C13-N14-O15-H33 179°,0.60
4,H17-O1-C2-C3 173°; O1-C2-C3-C4 59°; C2-C3-C4-C5 51°; N11-C12-C13-N14 116°; C13-N14-O15-H33 179°,0.71
5,H17-O1-C2-C3 -178°; O1-C2-C3-C4 -178°; C2-C3-C4-C5 70°; N11-C12-C13-N14 118°; C13-N14-O15-H33 179°,0.82

OCC[C@@H]1C[C@@H]2C[C@H](Br)[C@@H]2N[C@H](/C=N/O)C1

conformer,shape,energy above the lowest (kcal/mol)
1,H17-O1-C2-C3 -177°; O1-C2-C3-C4 -60°; C2-C3-C4-C5 -69°; N11-C12-C13-N14 120°; C13-N14-O15-H33 180°,0.00
2,H17-O1-C2-C3 -66°; O1-C2-C3-C4 -60°; C2-C3-C4-C5 -71°; N11-C12-C13-N14 123°; C13-N14-O15-H33 179°,0.11
3,H17-O1-C2-C3 66°; O1-C2-C3-C4 56°; C2-C3-C4-C5 -174°; N11-C12-C13-N14 120°; C13-N14-O15-H33 179°,0.56
4,H17-O1-C2-C3 67°; O1-C2-C3-C4 -65°; C2-C3-C4-C5 -69°; N11-C12-C13-N14 123°; C13-N14-O15-H33 180°,0.75
5,H17-O1-C2-C3 60°; O1-C2-C3-C4 177°; C2-C3-C4-C5 -73°; N11-C12-C13-N14 123°; C13-N14-O15-H33 179°,0.82